One bond to hydrogen stretched or pressed: calculated positions (Å) and forces (kJ/mol/Å, ±0.9); atoms in the order of the SMILES, hydrogens last

| molecule | bond | relaxed length (Å) | length (Å) | force on H, away from its neighbour (kJ/mol/Å) | energy above the relaxed shape (kJ/mol) |
| --- | --- | --- | --- | --- | --- |
| CCOC(=O)COO | C1–H11 | 1.089 | 1.197 | -257.7 | 15.5 |

CCOC(=O)COO

16
positions, forces
C 1.541 2.246 -0.587 213.0 43.3 -74.0
C 1.301 0.761 -0.566 9.4 -5.4 -3.6
O -0.052 0.552 -0.104 0.9 4.2 -0.1
C -0.428 -0.723 -0.008 0.6 1.2 -1.7
O 0.271 -1.666 -0.285 -0.6 -1.2 0.9
C -1.848 -0.829 0.507 1.4 -0.3 -0.4
O -2.308 -2.151 0.493 0.4 -0.7 0.3
O -1.526 -2.868 1.477 0.3 0.0 -1.8
H 0.842 2.742 -1.256 7.7 2.3 -4.2
H 1.429 2.669 0.408 8.3 2.6 -0.7
H 2.654 2.466 -0.970 -239.4 -48.1 82.3
H 1.978 0.242 0.109 0.0 0.6 0.4
H 1.399 0.311 -1.552 -0.1 1.0 0.1
H -2.513 -0.276 -0.155 -0.4 0.3 0.7
H -1.900 -0.396 1.508 -0.1 0.0 0.5
H -0.738 -3.058 0.946 -1.0 0.1 1.5